# Conformers of C[C@@H](CP(C)C)OC(=O)COc1ccccc1 (computed, gas phase, atoms numbered as in the SMILES, hydrogens last, machine-learned potential, ±0.1 kcal/mol)

conformer: shape | ΔE (kcal/mol)
1: C1-C2-C3-P4 175°; C2-C3-P4-C5 175°; C1-C2-O7-C8 137°; C2-O7-C8-O9 -6°; O7-C8-C10-O11 174° | 0.00
2: C1-C2-C3-P4 -176°; C2-C3-P4-C5 75°; C1-C2-O7-C8 88°; C2-O7-C8-O9 -2°; O7-C8-C10-O11 165° | 1.91
3: C1-C2-C3-P4 -66°; C2-C3-P4-C5 -76°; C1-C2-O7-C8 80°; C2-O7-C8-O9 1°; O7-C8-C10-O11 -177° | 2.05
4: C1-C2-C3-P4 -75°; C2-C3-P4-C5 -179°; C1-C2-O7-C8 158°; C2-O7-C8-O9 0°; O7-C8-C10-O11 -179° | 2.19